Vibrations (calculated, gas phase, harmonic):

O=C(N[C@@H]1CCOC1)N[C@@H]1NCC[C@@H]2SCC[C@@H]12, C12H21N3O2S

Frequencies (harmonic, cm-1): 18, 28, 47, 64, 84, 96, 114, 140, 172, 204, 209, 266, 282, 321, 331, 350, 389, 411, 445, 464, 489, 526, 538, 576, 617, 642, 685, 696, 709, 748, 794, 796, 846, 853, 856, 873, 907, 916, 938, 944, 964, 987, 989, 994, 1009, 1021, 1059, 1074, 1110, 1119, 1123, 1128, 1134, 1158, 1169, 1178, 1179, 1198, 1226, 1237, 1246, 1251, 1269, 1278, 1298, 1300, 1308, 1320, 1320, 1338, 1352, 1359, 1365, 1371, 1391, 1392, 1397, 1400, 1407, 1460, 1479, 1491, 1495, 1496, 1497, 1506, 1507, 1526, 1578, 1758, 2973, 2995, 3000, 3002, 3017, 3035, 3039, 3042, 3066, 3072, 3076, 3090, 3094, 3103, 3120, 3130, 3132, 3153, 3487, 3520, 3624
Zero-point energy: 893.4 kJ/mol
Entropy at 298.15 K (vibrations below 60 cm^-1 counted as 60): 554.0 J/(mol K)
Rotational constants (GHz): 0.805, 0.174, 0.158

O=C(N[C@@H]1CCOC1)N[C@@H]1NCC[C@@H]2SCC[C@H]12, C12H21N3O2S

Frequencies (harmonic, cm-1): 24, 37, 65, 70, 88, 95, 126, 149, 179, 190, 228, 271, 289, 302, 341, 362, 384, 396, 448, 469, 506, 536, 574, 593, 608, 650, 667, 682, 710, 754, 776, 794, 816, 841, 848, 866, 898, 920, 925, 934, 951, 974, 986, 992, 1012, 1029, 1044, 1080, 1089, 1104, 1107, 1129, 1133, 1155, 1167, 1186, 1201, 1206, 1220, 1229, 1236, 1242, 1268, 1277, 1295, 1302, 1310, 1316, 1325, 1333, 1339, 1354, 1358, 1379, 1394, 1399, 1403, 1419, 1428, 1480, 1484, 1495, 1499, 1504, 1510, 1510, 1517, 1526, 1587, 1738, 2940, 2973, 3014, 3020, 3029, 3054, 3061, 3062, 3066, 3086, 3092, 3102, 3104, 3112, 3123, 3128, 3134, 3144, 3503, 3533, 3652
Zero-point energy: 894.6 kJ/mol
Entropy at 298.15 K (vibrations below 60 cm^-1 counted as 60): 548.8 J/(mol K)
Rotational constants (GHz): 0.633, 0.256, 0.199

O=C(N[C@@H]1CCOC1)N[C@@H]1NCC[C@H]2SCC[C@@H]12, C12H21N3O2S

Frequencies (harmonic, cm-1): 26, 30, 52, 54, 90, 107, 115, 147, 167, 192, 240, 254, 278, 313, 339, 369, 400, 419, 452, 466, 499, 515, 531, 565, 619, 634, 689, 707, 714, 756, 773, 805, 833, 849, 865, 892, 912, 917, 928, 944, 956, 960, 963, 991, 1003, 1014, 1035, 1059, 1078, 1094, 1105, 1121, 1129, 1147, 1154, 1166, 1190, 1195, 1227, 1238, 1244, 1249, 1261, 1263, 1277, 1299, 1302, 1313, 1317, 1326, 1342, 1353, 1357, 1379, 1380, 1387, 1397, 1402, 1414, 1479, 1488, 1492, 1498, 1502, 1506, 1510, 1515, 1531, 1555, 1746, 2995, 3014, 3021, 3044, 3048, 3050, 3056, 3062, 3073, 3079, 3085, 3099, 3102, 3117, 3123, 3131, 3138, 3144, 3491, 3601, 3610
Zero-point energy: 893.9 kJ/mol
Entropy at 298.15 K (vibrations below 60 cm^-1 counted as 60): 552.0 J/(mol K)
Rotational constants (GHz): 0.939, 0.172, 0.158

O=C(N[C@@H]1CCOC1)c1ccc2ncccc2c1, C14H14N2O2

Frequencies (harmonic, cm-1): 28, 37, 60, 69, 86, 107, 164, 178, 219, 255, 279, 355, 390, 404, 425, 467, 484, 516, 534, 538, 610, 635, 643, 707, 745, 772, 782, 801, 804, 809, 842, 871, 906, 916, 920, 927, 953, 970, 972, 993, 998, 1005, 1018, 1047, 1080, 1119, 1123, 1139, 1161, 1174, 1207, 1218, 1241, 1252, 1261, 1284, 1290, 1291, 1326, 1354, 1361, 1380, 1388, 1401, 1412, 1458, 1497, 1498, 1519, 1528, 1538, 1550, 1614, 1639, 1670, 1728, 3015, 3046, 3077, 3103, 3120, 3130, 3142, 3166, 3170, 3180, 3202, 3209, 3217, 3619
Zero-point energy: 683.9 kJ/mol
Entropy at 298.15 K (vibrations below 60 cm^-1 counted as 60): 514.7 J/(mol K)
Rotational constants (GHz): 1.003, 0.198, 0.177